Computed enthalpies of homolysis of CC(=NO)S(C)(=O)=O (isolated molecules, 298.15 K, ±0.5 kcal/mol):

bond: radicals formed; enthalpy of homolysis (kcal/mol)
- C-C: [CH3] (methyl radical) + CS(=O)(=O)[C]=NO; 101.5
- N-O: CC(=[N])S(C)(=O)=O + [OH] (hydroxyl radical); 60.3
- C-S: C[C]=NO + C[S](=O)=O; 72.3
- C-S: CC(=NO)[S](=O)=O + [CH3] (methyl radical); 74.0
- C-H: [CH2]C(=NO)S(C)(=O)=O + [H] (hydrogen atom); 92.1
- O-H: CC(=N[O])S(C)(=O)=O + [H] (hydrogen atom); 86.5
- C-H: [CH2]S(=O)(=O)C(C)=NO + [H] (hydrogen atom); 105.2